Computed geometry (isolated molecules, Å, at the energy minimum):

23
C9H7F3O3S
H 0.475 4.802 0.039
O 1.409 0.419 0.782
C -1.029 0.446 -0.996
C 0.832 -0.567 0.356
O 0.538 -2.991 0.414
C -0.951 1.854 -0.621
F 0.924 -4.325 2.152
C 0.941 -4.201 0.821
H -2.453 0.920 -2.175
H 1.265 -1.851 1.991
H -0.529 -1.556 -1.013
H 1.147 2.311 -0.466
H -2.135 5.102 0.055
O -2.072 0.118 -1.803
C -0.248 -0.594 -0.614
H 2.364 -2.024 0.607
C -1.587 4.196 -0.142
C 1.324 -1.899 0.905
C 0.134 2.670 -0.420
S -2.429 2.748 -0.462
C -0.233 4.010 -0.147
F 0.127 -5.103 0.307
F 2.187 -4.484 0.427
SMILES: O=C(/C=C(/O)c1cccs1)COC(F)(F)F

23
C9H7F3O3S
O -2.853 0.005 0.217
C 2.191 0.005 0.378
H 3.975 -0.195 -0.811
C 4.289 0.173 1.354
H -3.068 -1.099 -1.528
O -0.786 -0.469 -2.614
H 0.832 -0.461 -2.438
C 3.480 0.358 2.443
C 1.161 -0.160 -0.632
H -2.998 0.661 -1.749
H -0.538 0.072 0.635
C -0.184 -0.102 -0.367
O 1.631 -0.370 -1.850
H 3.772 0.529 3.465
H 5.366 0.183 1.405
C -2.603 -0.179 -1.179
C -1.117 -0.264 -1.435
F -4.225 0.329 1.846
S 1.824 0.287 2.035
F -4.926 -0.800 0.149
F -4.633 1.317 -0.024
C -4.138 0.208 0.536
C 3.548 -0.030 0.165
SMILES: O=C(/C=C(\O)c1cccs1)COC(F)(F)F

20
C8H8O2S2
H -3.241 -1.977 1.840
H -0.882 -0.053 -1.751
C 1.083 0.258 -0.934
H 0.470 -1.441 2.012
O -1.736 0.362 0.360
C 1.144 -0.563 0.272
S 2.490 1.161 -1.396
H 2.256 2.403 -3.471
H -1.096 -0.106 3.441
H -2.615 0.442 2.688
C 0.452 1.264 -2.929
C -1.141 -0.183 1.274
S -2.436 -1.961 2.909
H -0.200 1.514 -3.751
H 2.906 -1.076 -0.258
C -1.807 -0.281 2.635
C 0.184 -0.795 1.192
C 0.079 0.417 -1.855
O 2.360 -1.120 0.534
C 1.729 1.735 -2.812
SMILES: O=C(/C=C(/O)c1cccs1)CS

24
C10H8F3NO2
C 0.444 0.569 1.376
O 2.127 -1.123 1.260
C -0.221 2.862 1.363
C -0.196 1.757 3.353
C 0.981 -0.643 0.721
H 1.042 -2.123 -0.734
C 0.205 1.741 0.666
H -2.171 -1.553 -2.509
N -0.424 2.887 2.684
H -0.944 -2.794 -2.161
H 0.343 1.776 -0.404
C 0.245 0.582 2.754
H -0.409 3.788 0.837
C -0.823 -0.993 -0.959
C -0.295 -1.235 -3.419
C 0.466 -1.300 -0.336
H 2.455 -0.492 1.908
H -0.372 1.790 4.420
F -0.698 -1.792 -4.566
O -1.652 -0.230 -0.502
C -1.127 -1.725 -2.262
H 0.403 -0.308 3.348
F 1.004 -1.530 -3.273
F -0.383 0.091 -3.564
SMILES: O=C(/C=C(/O)c1ccncc1)CC(F)(F)F

24
C10H8F3NO2
C 0.919 2.868 1.375
H 1.765 3.547 1.425
H -0.504 0.572 0.957
C -2.227 -2.825 -0.381
C 0.402 0.584 0.377
H -3.274 -2.845 -0.109
H 1.421 -2.883 -1.413
C 0.387 -2.838 -1.108
F -1.404 2.932 0.928
C 1.291 1.710 0.469
F -0.112 4.052 -0.381
N -1.725 -3.962 -0.869
C -0.145 -1.662 -0.586
C 0.710 -0.471 -0.435
F -0.467 4.737 1.631
O 1.827 -0.513 -1.143
C -0.438 -3.950 -1.223
H -1.969 -0.771 0.162
H 0.678 2.509 2.375
H -0.046 -4.878 -1.619
C -1.490 -1.660 -0.220
H 2.312 0.330 -0.944
C -0.273 3.649 0.881
O 2.362 1.768 -0.149
SMILES: O=C(/C=C(\O)c1ccncc1)CC(F)(F)F

31
C13H15NO2
O 2.232 -1.308 -0.454
H 4.355 -3.956 2.889
C 1.378 -3.102 3.841
O 0.822 0.505 -1.539
H -1.374 0.961 -3.579
C -1.338 2.225 -1.702
H -3.929 2.434 -3.396
H -0.149 -0.137 1.544
N 2.574 -3.696 3.879
C -2.011 1.378 -2.804
H -0.032 -1.843 2.840
C 1.459 -1.157 0.614
C -2.564 3.164 -1.742
C 1.822 -2.035 1.743
C 0.958 -2.273 2.811
H -1.854 1.039 0.020
H -2.391 4.234 -1.639
H -0.463 2.727 -2.113
H 0.720 -3.304 4.676
H -2.427 3.210 -3.926
H -3.315 2.853 -1.016
C -2.885 2.605 -3.146
H 1.895 -0.655 -1.123
C 0.440 -0.253 0.649
C 3.391 -3.468 2.848
C -0.986 1.563 -0.392
C 3.066 -2.660 1.765
C 0.153 0.580 -0.499
H -0.701 2.307 0.360
H 3.765 -2.513 0.956
H -2.611 0.579 -2.364
SMILES: O=C(/C=C(\O)c1ccncc1)CC1CCC1